Reaction thermochemistry, computed (gas phase, 298.15 K, from a machine-learned potential, ±3 kJ/mol):

reaction: reaction enthalpy (kJ/mol); ΔG (kJ/mol)
O=C(C=C(O)CCO)CCCl = C=CC(O)=CC(=O)CCCl + water (O): 30.4; -17.0
O=C(C=C(O)CCO)CCCl + hydrogen cyanide (C#N) = N#CC(O)(C=C(O)CCO)CCCl: 2.9; 52.1
O=C(C=C(O)CCO)CCCl + hydrogen ([H][H]) = OCCC(O)=CC(O)CCCl: -13.0; 21.8
O=C(C=C(O)CCO)CCCl + hydrogen chloride (Cl) = O=C(CCCl)C(Cl)C(O)CCO: 11.3; 57.7
O=C(C=C(O)CCO)CCCl + water (O) = OCCC(O)=CC(O)(O)CCCl: 12.6; 63.7
O=C(C=C(O)CCO)CCCl + methylamine (CN) = CN=C(C=C(O)CCO)CCCl + water (O): 1.1; 9.2
O=C(C=C(O)CCO)CCCl + methane (C) = CC(O)=CC(=O)CCCl + ethanol (CCO): 11.4; -0.6
O=C(C=C(O)CCO)CCCl + water (O) = O=C(CCCl)C(O)C(O)CCO: 24.4; 72.3
O=C(C=C(O)CCl)CBr + chlorine (ClCl) = O=C(C=C(O)C(Cl)Cl)CBr + hydrogen chloride (Cl): -101.2; -97.1
O=C(C=C(O)CCl)CBr + ammonia (N) = NCC(=O)C=C(O)CCl + hydrogen bromide (Br): 3.3; 4.0
O=C(C=C(O)CCl)CBr + hydrogen ([H][H]) = O=C(CBr)CC(O)CCl: -72.8; -36.6
O=C(C=C(O)CCl)CBr + hydrogen ([H][H]) = OC(=CC(O)CBr)CCl: -41.2; -4.3
O=C(C=C(O)CCl)CBr + methane (C) = CC=C(O)CCl + O=CCBr: 78.3; 63.8
O=C(C=C(O)CCl)CBr + methane (C) = bromomethane (CBr) + CC(=O)C=C(O)CCl: -2.6; -10.0
O=C(C=C(O)CCl)CBr + water (O) = O=C(CBr)CC(O)(O)CCl: -34.3; 14.1
O=C(C=C(O)CCl)CBr + hydrogen cyanide (C#N) = N#CC(O)(C=C(O)CCl)CBr: -9.8; 37.8